Proton affinities of NCC(CO)NC(=O)c1ccccc1, calculated (isolated molecules, 298.15 K, ±0.6 kcal/mol)

| ion formed | atom | proton affinity (kcal/mol) |
| --- | --- | --- |
| [NH3+]CC(CO)NC(=O)c1ccccc1 | N | 233.3 |
| NCC(CO)NC(=[OH+])c1ccccc1 | O | 223.3 |